## Computed proton affinities (isolated molecules, 298.15 K, ±0.03 eV)

### NC(=O)C1(C(=O)Nc2cccc3ccccc23)CCCCC1

| ion formed | atom | proton affinity (eV) |
| --- | --- | --- |
| NC(=O)C1(C(=[OH+])Nc2cccc3ccccc23)CCCCC1 | O | 9.628 |

### NC(=O)C1(CC2CCCS2)CCCCC1

| ion formed | atom | proton affinity (eV) |
| --- | --- | --- |
| NC(=[OH+])C1(CC2CCCS2)CCCCC1 | O | 9.320 |
| NC(=O)C1(CC2CCC[SH+]2)CCCCC1 | S | 9.111 |

### NC(=O)C1(Cl)CCCC(NS(=O)(=O)c2ncccn2)CC1CO

| ion formed | atom | proton affinity (eV) |
| --- | --- | --- |
| NC(=O)C1(Cl)CCCC(NS(=O)(=O)c2nccc[nH+]2)CC1CO | N | 9.695 |
| NC(=[OH+])C1(Cl)CCCC(NS(=O)(=O)c2ncccn2)CC1CO | O | 9.432 |
| NC(=O)C1(Cl)CCCC(NS(=O)(=[OH+])c2ncccn2)CC1CO | O | 8.986 |

### NC(=O)C1(Cl)CCCN1

| ion formed | atom | proton affinity (eV) |
| --- | --- | --- |
| NC(=O)C1(Cl)CCC[NH2+]1 | N | 9.617 |
| NC(=[OH+])C1(Cl)CCCN1 | O | 9.306 |

### NC(=O)C1(Cl)CCCc2c(C(=O)O)cccc21

| ion formed | atom | proton affinity (eV) |
| --- | --- | --- |
| NC(=[OH+])C1(Cl)CCCc2c(C(=O)O)cccc21 | O | 9.152 |
| NC(=O)C1(Cl)CCCc2c(C(O)=[OH+])cccc21 | O | 8.656 |

### NC(=O)C1(N)CCCC1

| ion formed | atom | proton affinity (eV) |
| --- | --- | --- |
| NC(=O)C1([NH3+])CCCC1 | N | 9.703 |
| NC(=[OH+])C1(N)CCCC1 | O | 9.580 |

### NC(=O)C1(N)OC1Cl

| ion formed | atom | proton affinity (eV) |
| --- | --- | --- |
| NC(=O)C1([NH3+])OC1Cl | N | 8.962 |
| NC(=[OH+])C1(N)OC1Cl | O | 8.952 |